# Computed tautomers (isolated molecules, 298.15 K, ±1.5 kJ/mol)

tautomer A: tautomer B; ΔH (A to B) (kJ/mol); ΔG (A to B) (kJ/mol)
- CSC=CC(C)=O: C=C(O)C=CSC; 47.0; 49.8
- N#CCC(=O)C=CO: N#CCC(O)=CC=O; 2.3; 2.9
- N#CCC(=O)C=CO: N#CC=C(O)C=CO; 45.6; 45.3
- N#CCC(=O)C=CO: N#CC=C(O)CC=O; 31.8; 29.6
- N#CCC(=O)C=CO: N#CCC(=O)CC=O; 17.3; 13.1
- NC=CC(=O)CCO: N=CC=C(O)CCO; 34.5; 35.5
- NC=CC(=O)CCO: N=CCC(=O)CCO; 43.9; 40.2
- NC=CC(=O)CCO: N=CCC(O)=CCO; 86.4; 82.9
- NC=CC(=O)CCO: NC=CC(O)=CCO; 67.5; 68.0
- NCC(=O)C=CCF: NC=C(O)C=CCF; 18.4; 21.0
- NCC(=O)C=CCF: N=CC(O)C=CCF; 37.5; 41.9
- NCCC(=O)C=CF: NCC=C(O)C=CF; 21.8; 24.9
- O=C(C=CC1CO1)CF: OC(C=CC1CO1)=CF; 28.7; 31.7
- O=C(C=CCCO)CF: OCC=CCC(O)=CF; 49.4; 50.9
- O=C(C=CCCO)CF: OCC=CC=C(O)CF; 29.0; 30.5
- O=C(C=CCCO)CF: O=C(CF)CC=CCO; 8.6; 11.9
- O=C(C=CCCO)CF: OCCC=CC(O)=CF; 34.2; 36.3
- O=C(C=CCO)CCl: OCC=CC(O)=CCl; 19.8; 22.1
- O=C(C=CCO)CS: OCC=CC(O)=CS; 18.7; 21.1
- O=C(C=CCO)CS: OCC=CC(O)C=S; 65.0; 68.0
- O=C(C=CF)CC1CC1: OC(C=CF)=CC1CC1; 28.4; 31.0
- O=C(C=CO)CB(O)O: O=CC=C(O)CB(O)O; 6.5; 6.5
- O=C(C=CO)CB(O)O: O=CCC(O)=CB(O)O; 43.8; 39.2
- O=C(C=CO)CB(O)O: O=CCC(=O)CB(O)O; 22.8; 16.2
- O=C(C=CO)CB(O)O: OC=CC(O)=CB(O)O; 60.3; 58.4
- O=C(C=CO)CC1CO1: OC=CC(O)=CC1CO1; 43.5; 44.7
- O=C(C=CO)CC1CO1: O=CCC(=O)CC1CO1; 17.2; 12.9
- O=C(C=CO)CC1CO1: O=CC=C(O)CC1CO1; 2.9; 2.6
- O=C(C=CO)CC1CO1: O=CCC(O)=CC1CO1; 40.3; 37.0